# Conformers of CS(=O)(=O)C1(O)CCC1 (calculated, isolated molecules, atoms numbered as in the SMILES, hydrogens last, ±0.4 kJ/mol)

conformer: shape | energy above the lowest (kJ/mol)
- 1: C1-S2-C5-O6 63°; S2-C5-O6-H13 53° | 0.0
- 2: C1-S2-C5-O6 -64°; S2-C5-O6-H13 -57° | 3.3